Bond strengths, computed (isolated molecules, 298.15 K, machine-learned potential, ±0.6 kcal/mol):

CC(C)(C)c1cocc1S(C)(=O)=O

bond	radicals formed	bond dissociation enthalpy (kcal/mol)
C-C	[CH3] (methyl radical) + C[C](C)c1cocc1S(C)(=O)=O	78.2
C-C	C[C](C)C (tert-butyl radical) + CS(=O)(=O)c1[c]coc1	108.3
C-S	CC(C)(C)c1[c]coc1 + C[S](=O)=O	87.6
C-S	CC(C)(C)c1cocc1[S](=O)=O + [CH3] (methyl radical)	72.2
C-H	[CH2]C(C)(C)c1cocc1S(C)(=O)=O + [H] (hydrogen atom)	102.6
C-H	CC(C)(C)c1[c]occ1S(C)(=O)=O + [H] (hydrogen atom)	119.8
C-H	CC(C)(C)c1co[c]c1S(C)(=O)=O + [H] (hydrogen atom)	121.3
C-H	[CH2]S(=O)(=O)c1cocc1C(C)(C)C + [H] (hydrogen atom)	104.1

CC(C)C1CCCC(C(C)(C)C)C1

bond	radicals formed	bond dissociation enthalpy (kcal/mol)
C-C	[CH3] (methyl radical) + C[CH]C1CCCC(C(C)(C)C)C1	86.9
C-C	C[CH]C (isopropyl radical) + CC(C)(C)C1C[CH]CCC1	85.5
C-C	CC(C)C1C[CH]CCC1 + C[C](C)C (tert-butyl radical)	83.0
C-C	C[C](C)C1CCCC(C(C)C)C1 + [CH3] (methyl radical)	85.5
C-H	[CH2]C(C)C1CCCC(C(C)(C)C)C1 + [H] (hydrogen atom)	101.2
C-H	C[C](C)C1CCCC(C(C)(C)C)C1 + [H] (hydrogen atom)	96.3
C-H	CC(C)[C]1CCCC(C(C)(C)C)C1 + [H] (hydrogen atom)	96.8
C-H	CC(C)C1[CH]CCC(C(C)(C)C)C1 + [H] (hydrogen atom)	98.7
C-H	CC(C)C1C[CH]CC(C(C)(C)C)C1 + [H] (hydrogen atom)	98.6
C-H	CC(C)C1CC[CH]C(C(C)(C)C)C1 + [H] (hydrogen atom)	98.4
C-H	CC(C)C1CCC[C](C(C)(C)C)C1 + [H] (hydrogen atom)	97.2
C-H	[CH2]C(C)(C)C1CCCC(C(C)C)C1 + [H] (hydrogen atom)	101.5
C-H	CC(C)C1[CH]C(C(C)(C)C)CCC1 + [H] (hydrogen atom)	97.7

CC(=O)NC1CN(S(C)(=O)=O)CCO1

bond	radicals formed	bond dissociation enthalpy (kcal/mol)
C-C	[CH3] (methyl radical) + CS(=O)(=O)N1CCOC(N[C]=O)C1	88.8
C-N	C[C]=O (acetyl radical) + CS(=O)(=O)N1CCOC([NH])C1	95.9
C-N	CC([NH])=O + CS(=O)(=O)N1C[CH]OCC1	97.7
N-S	CC(=O)NC1C[N]CCO1 + C[S](=O)=O	72.2
C-S	CC(=O)NC1CN([S](=O)=O)CCO1 + [CH3] (methyl radical)	74.7
C-H	[CH2]C(=O)NC1CN(S(C)(=O)=O)CCO1 + [H] (hydrogen atom)	98.4
N-H	CC(=O)[N]C1CN(S(C)(=O)=O)CCO1 + [H] (hydrogen atom)	108.1
C-H	CC(=O)N[C]1CN(S(C)(=O)=O)CCO1 + [H] (hydrogen atom)	95.9
C-H	CC(=O)NC1[CH]N(S(C)(=O)=O)CCO1 + [H] (hydrogen atom)	95.9
C-H	[CH2]S(=O)(=O)N1CCOC(NC(C)=O)C1 + [H] (hydrogen atom)	103.6
C-H	CC(=O)NC1CN(S(C)(=O)=O)[CH]CO1 + [H] (hydrogen atom)	96.2
C-H	CC(=O)NC1CN(S(C)(=O)=O)C[CH]O1 + [H] (hydrogen atom)	98.4